Computed enthalpies of isomers (gas phase, 298.15 K)

C11H17N5S (±0.012 eV)

isomer: enthalpy above the lowest of these (eV)
- c1ncc(NC[C@@H]2CS[C@H]3CNCC[C@H]23)nn1: 0.000
- c1ncc(NC[C@@H]2CS[C@@H]3CNCC[C@H]23)nn1: 0.043
- c1ncc(NC[C@@H]2CS[C@H]3CNCC[C@@H]23)nn1: 0.068
- c1ncc(NC[C@@H]2CS[C@@H]3CNCC[C@@H]23)nn1: 0.025

C15H18S (±0.03 eV)

- C=C[C@@H](S/C=C/Cc1ccccc1)C(=C)C: 2.018
- CC(C)(C)c1ccc(Cc2ccccc2)s1: 0.142
- CC(C)(C)Cc1cccc(-c2cccs2)c1: 0.000
- C=CC/C=C\S[C@@H](C=C)c1ccc(C)cc1: 2.073
- CC(C)(C)c1cccc(Cc2cccs2)c1: 0.203
- CC(C)(C)c1cscc1Cc1ccccc1: 0.256